## Vibrations, calculated (gas phase, harmonic)

### NC(=O)C=C=CCl, C4H4ClNO

Frequencies (harmonic, cm-1): 48, 78, 169, 190, 232, 375, 448, 545, 552, 600, 669, 788, 799, 890, 899, 1098, 1111, 1249, 1363, 1385, 1623, 1763, 2010, 3191, 3212, 3608, 3747
Zero-point energy: 46.7 kcal/mol
Entropy at 298.15 K (vibrations below 60 cm^-1 counted as 60): 369.9 J/(mol K)
Rotational constants (GHz): 6.716, 0.876, 0.825

### N#CC[C@@H](CO)C[N+](=O)[O-], C5H8N2O3

Frequencies (harmonic, cm-1): 24, 51, 72, 112, 143, 171, 236, 258, 340, 361, 370, 473, 526, 590, 666, 764, 839, 889, 941, 970, 976, 994, 1099, 1134, 1156, 1206, 1214, 1268, 1297, 1323, 1347, 1395, 1404, 1418, 1455, 1473, 1488, 1532, 1612, 2299, 3022, 3071, 3074, 3080, 3106, 3123, 3188, 3869
Zero-point energy: 87.8 kcal/mol
Entropy at 298.15 K (vibrations below 60 cm^-1 counted as 60): 430.2 J/(mol K)
Rotational constants (GHz): 1.870, 0.859, 0.694

### COC[C@@](O)(C#N)CC(C)=O, C7H11NO3

Frequencies (harmonic, cm-1): 40, 60, 87, 94, 112, 139, 179, 201, 233, 250, 299, 322, 396, 427, 434, 482, 559, 601, 640, 686, 744, 838, 868, 957, 990, 1012, 1031, 1107, 1141, 1167, 1184, 1205, 1207, 1239, 1255, 1303, 1362, 1404, 1409, 1443, 1459, 1471, 1484, 1485, 1502, 1513, 1528, 1762, 2284, 3001, 3007, 3041, 3045, 3054, 3067, 3113, 3117, 3152, 3169, 3692
Zero-point energy: 111.6 kcal/mol
Entropy at 298.15 K (vibrations below 60 cm^-1 counted as 60): 465.2 J/(mol K)
Rotational constants (GHz): 1.669, 0.689, 0.638